Electron affinities of radicals, calculated (isolated molecules, 298.15 K, ±0.6 kcal/mol)

| radical | anion | electron affinity (kcal/mol) |
| --- | --- | --- |
| C=CCOC(=O)[C](O)CN | C=CCOC(=O)[C-](O)CN | 32.3 |
| CN[N]C1CSCOC1C(=O)C(C)=O | CN[N-]C1CSCOC1C(=O)C(C)=O | 36.0 |
| CS(=O)(=O)CC(=O)Nc1cccc([NH])c1 | CS(=O)(=O)CC(=O)Nc1cccc([NH-])c1 | 46.1 |
| C#CCC=Cc1cccc(C([CH2])=O)c1 | C#CCC=Cc1cccc(C([CH2-])=O)c1 | 49.7 |
| C#CCCOOC([CH2])=O | C#CCCOOC([CH2-])=O | 49.8 |
| CC[CH]C(=O)CCO | CC[CH-]C(=O)CCO | 50.0 |
| CCCC(=O)[CH]CO | CCCC(=O)[CH-]CO | 50.4 |
| CCCC(=O)CC[O] | CCCC(=O)CC[O-] | 54.5 |
| CCOB(O)n1nc2c(n1)S[C](S(C)(=O)=O)C2 | CCOB(O)n1nc2c(n1)S[C-](S(C)(=O)=O)C2 | 57.7 |
| C=CCOC(=O)C([O])CN | C=CCOC(=O)C([O-])CN | 58.6 |
| NC(=S)[N]c1ccco1 | NC(=S)[N-]c1ccco1 | 60.6 |
| [CH2]C(=O)C(=O)C1OCSCC1NNC | [CH2-]C(=O)C(=O)C1OCSCC1NNC | 62.8 |
| [CH2]S(=O)(=O)CC(=O)Nc1cccc(N)c1 | [CH2-]S(=O)(=O)CC(=O)Nc1cccc(N)c1 | 64.7 |
| [CH2]S(=O)(=O)C1Cc2nn(B(O)OCC)nc2S1 | [CH2-]S(=O)(=O)C1Cc2nn(B(O)OCC)nc2S1 | 66.5 |
| [NH]C(=S)Nc1ccco1 | [NH-]C(=S)Nc1ccco1 | 72.4 |
| Cc1csc(C([NH])=O)n1 | Cc1csc(C([NH-])=O)n1 | 74.3 |
| CS(=O)(=O)[CH]C(=O)Nc1cccc(N)c1 | CS(=O)(=O)[CH-]C(=O)Nc1cccc(N)c1 | 75.0 |
| CS(=O)(=O)CC(=O)[N]c1cccc(N)c1 | CS(=O)(=O)CC(=O)[N-]c1cccc(N)c1 | 75.1 |
| [C]#CCC=Cc1cccc(C(C)=O)c1 | [C-]#CCC=Cc1cccc(C(C)=O)c1 | 77.2 |
| [C]#CCCOOC(C)=O | [C-]#CCCOOC(C)=O | 77.3 |
| CCOB([O])n1nc2c(n1)SC(S(C)(=O)=O)C2 | CCOB([O-])n1nc2c(n1)SC(S(C)(=O)=O)C2 | 88.8 |